Bond lengths and angles, calculated (isolated molecules, atoms numbered as in the SMILES, hydrogens last):

C=CC/C=C/c1cccc(Cc2ccccc2)c1:

| bond | length (Å) |
| --- | --- |
| C1=C2 | 1.332 |
| C2-C3 | 1.502 |
| C3-C4 | 1.500 |
| C4=C5 | 1.337 |
| C5-C6 | 1.468 |
| C6:C7 | 1.402 |
| C7:C8 | 1.384 |
| C8:C9 | 1.395 |
| C9:C10 | 1.390 |
| C10-C11 | 1.508 |
| C11-C12 | 1.511 |
| C12:C13 | 1.396 |
| C13:C14 | 1.388 |
| C14:C15 | 1.393 |
| C15:C16 | 1.389 |
| C16:C17 | 1.393 |
| C10:C18 | 1.396 |
| C18:C6 | 1.394 |
| C17:C12 | 1.392 |
| C1-H19 | 1.080 |
| C1-H20 | 1.082 |
| C2-H21 | 1.085 |
| C3-H22 | 1.092 |
| C3-H23 | 1.093 |
| C4-H24 | 1.085 |
| C5-H25 | 1.086 |
| C7-H26 | 1.081 |
| C8-H27 | 1.081 |
| C9-H28 | 1.082 |
| C11-H29 | 1.092 |
| C11-H30 | 1.092 |
| C13-H31 | 1.083 |
| C14-H32 | 1.081 |
| C15-H33 | 1.081 |
| C16-H34 | 1.081 |
| C17-H35 | 1.083 |
| C18-H36 | 1.085 |

| angle | value (degrees) |
| --- | --- |
| C1-C2-C3 | 124.4 |
| C2-C3-C4 | 111.4 |
| C3-C4-C5 | 123.9 |
| C4-C5-C6 | 126.6 |
| C5-C6-C7 | 122.9 |
| C5-C6-C18 | 118.7 |
| C7-C6-C18 | 118.3 |
| C6-C7-C8 | 120.3 |
| C7-C8-C9 | 120.5 |
| C8-C9-C10 | 120.2 |
| C9-C10-C11 | 121.3 |
| C9-C10-C18 | 118.7 |
| C11-C10-C18 | 120.0 |
| C10-C11-C12 | 112.8 |

CS[C@@H]1C[C@@H]1[C@@H](O)N(C)C:

| bond | length (Å) |
| --- | --- |
| C1-S2 | 1.801 |
| S2-C3 | 1.777 |
| C3-C4 | 1.507 |
| C4-C5 | 1.497 |
| C5-C6 | 1.520 |
| C6-O7 | 1.424 |
| C6-N8 | 1.436 |
| N8-C9 | 1.456 |
| N8-C10 | 1.455 |
| C5-C3 | 1.510 |
| C1-H11 | 1.087 |
| C1-H12 | 1.087 |
| C1-H13 | 1.087 |
| C3-H14 | 1.081 |
| C4-H15 | 1.080 |
| C4-H16 | 1.080 |
| C5-H17 | 1.081 |
| C6-H18 | 1.095 |
| O7-H19 | 0.966 |
| C9-H20 | 1.089 |
| C9-H21 | 1.096 |
| C9-H22 | 1.087 |
| C10-H23 | 1.089 |
| C10-H24 | 1.089 |
| C10-H25 | 1.096 |

| angle | value (degrees) |
| --- | --- |
| C1-S2-C3 | 100.0 |
| S2-C3-C4 | 121.3 |
| S2-C3-C5 | 120.2 |
| C4-C3-C5 | 59.5 |
| C3-C4-C5 | 60.3 |
| C4-C5-C6 | 121.4 |
| C4-C5-C3 | 60.2 |
| C6-C5-C3 | 122.1 |
| C5-C6-O7 | 112.8 |
| C5-C6-N8 | 110.0 |
| O7-C6-N8 | 110.0 |
| C6-N8-C9 | 113.4 |
| C6-N8-C10 | 111.6 |
| C9-N8-C10 | 110.5 |

CS[C@@H]1C[C@H]1[C@@H](O)N(C)C:

| bond | length (Å) |
| --- | --- |
| C1-S2 | 1.801 |
| S2-C3 | 1.770 |
| C3-C4 | 1.506 |
| C4-C5 | 1.502 |
| C5-C6 | 1.510 |
| C6-O7 | 1.411 |
| C6-N8 | 1.453 |
| N8-C9 | 1.451 |
| N8-C10 | 1.456 |
| C5-C3 | 1.500 |
| C1-H11 | 1.088 |
| C1-H12 | 1.088 |
| C1-H13 | 1.087 |
| C3-H14 | 1.081 |
| C4-H15 | 1.080 |
| C4-H16 | 1.080 |
| C5-H17 | 1.083 |
| C6-H18 | 1.096 |
| O7-H19 | 0.961 |
| C9-H20 | 1.089 |
| C9-H21 | 1.089 |
| C9-H22 | 1.099 |
| C10-H23 | 1.087 |
| C10-H24 | 1.097 |
| C10-H25 | 1.089 |

| angle | value (degrees) |
| --- | --- |
| C1-S2-C3 | 99.3 |
| S2-C3-C4 | 120.3 |
| S2-C3-C5 | 116.8 |
| C4-C3-C5 | 59.9 |
| C3-C4-C5 | 59.8 |
| C4-C5-C6 | 120.9 |
| C4-C5-C3 | 60.2 |
| C6-C5-C3 | 120.9 |
| C5-C6-O7 | 107.9 |
| C5-C6-N8 | 115.5 |
| O7-C6-N8 | 109.4 |
| C6-N8-C9 | 112.5 |
| C6-N8-C10 | 113.8 |
| C9-N8-C10 | 111.0 |

CC[C@@H]1C=CC1:

| bond | length (Å) |
| --- | --- |
| C1-C2 | 1.522 |
| C2-C3 | 1.517 |
| C3-C4 | 1.516 |
| C4=C5 | 1.340 |
| C5-C6 | 1.514 |
| C6-C3 | 1.567 |
| C1-H7 | 1.090 |
| C1-H8 | 1.089 |
| C1-H9 | 1.090 |
| C2-H10 | 1.093 |
| C2-H11 | 1.093 |
| C3-H12 | 1.093 |
| C4-H13 | 1.081 |
| C5-H14 | 1.081 |
| C6-H15 | 1.090 |
| C6-H16 | 1.091 |

| angle | value (degrees) |
| --- | --- |
| C1-C2-C3 | 112.2 |
| C2-C3-C4 | 117.2 |
| C2-C3-C6 | 115.9 |
| C4-C3-C6 | 85.6 |
| C3-C4-C5 | 94.3 |
| C4-C5-C6 | 94.3 |
| C5-C6-C3 | 85.8 |

C#Cc1cccc(CCO)c1N:

| bond | length (Å) |
| --- | --- |
| C1#C2 | 1.209 |
| C2-C3 | 1.428 |
| C3:C4 | 1.397 |
| C4:C5 | 1.384 |
| C5:C6 | 1.392 |
| C6:C7 | 1.391 |
| C7-C8 | 1.505 |
| C8-C9 | 1.524 |
| C9-O10 | 1.424 |
| C7:C11 | 1.408 |
| C11-N12 | 1.387 |
| C11:C3 | 1.410 |
| C1-H13 | 1.062 |
| C4-H14 | 1.080 |
| C5-H15 | 1.080 |
| C6-H16 | 1.083 |
| C8-H17 | 1.091 |
| C8-H18 | 1.092 |
| C9-H19 | 1.093 |
| C9-H20 | 1.088 |
| O10-H21 | 0.960 |
| N12-H22 | 1.008 |
| N12-H23 | 1.008 |

| angle | value (degrees) |
| --- | --- |
| C1-C2-C3 | 177.7 |
| C2-C3-C4 | 120.5 |
| C2-C3-C11 | 119.1 |
| C4-C3-C11 | 120.4 |
| C3-C4-C5 | 120.4 |
| C4-C5-C6 | 119.1 |
| C5-C6-C7 | 121.9 |
| C6-C7-C8 | 120.3 |
| C6-C7-C11 | 119.1 |
| C8-C7-C11 | 120.7 |
| C7-C8-C9 | 113.1 |
| C8-C9-O10 | 112.4 |
| C7-C11-N12 | 120.7 |
| C7-C11-C3 | 119.1 |